Torsional energies, computed (gas phase, the rest relaxed at each angle, atoms numbered as in the SMILES, hydrogens last, ±0.1 kcal/mol):

C[C@@H](N)C(F)F:

{"c1_c2_c4_f5_angle_degrees": 0, "relative_energy_kcal_per_mol": 8.2}
{"c1_c2_c4_f5_angle_degrees": 60, "relative_energy_kcal_per_mol": 2.7}
{"c1_c2_c4_f5_angle_degrees": 120, "relative_energy_kcal_per_mol": 5.1}
{"c1_c2_c4_f5_angle_degrees": 180, "relative_energy_kcal_per_mol": 0.0}
{"c1_c2_c4_f5_angle_degrees": 240, "relative_energy_kcal_per_mol": 6.2}
{"c1_c2_c4_f5_angle_degrees": 300, "relative_energy_kcal_per_mol": 2.1}

O=C1OCC[C@@H]1[N+](=O)[O-]:

{"c5_c6_n7_o8_angle_degrees": 0, "relative_energy_kcal_per_mol": 1.2}
{"c5_c6_n7_o8_angle_degrees": 60, "relative_energy_kcal_per_mol": 1.6}
{"c5_c6_n7_o8_angle_degrees": 120, "relative_energy_kcal_per_mol": 0.0}
{"c5_c6_n7_o8_angle_degrees": 180, "relative_energy_kcal_per_mol": 1.2}
{"c5_c6_n7_o8_angle_degrees": 240, "relative_energy_kcal_per_mol": 1.6}
{"c5_c6_n7_o8_angle_degrees": 300, "relative_energy_kcal_per_mol": 0.1}